**Computed vibrations of C#CC(C)(C)c1ccc(N)cn1, C10H12N2 (gas phase, harmonic)**

Vibrational wavenumbers, cm⁻¹: 40, 86, 127, 180, 221, 222, 256, 257, 283, 299, 366, 401, 403, 429, 452, 523, 565, 580, 635, 640, 650, 653, 676, 779, 834, 855, 872, 920, 961, 968, 976, 1040, 1041, 1101, 1150, 1158, 1173, 1236, 1278, 1298, 1317, 1330, 1390, 1412, 1451, 1488, 1495, 1506, 1510, 1528, 1626, 1646, 1669, 2166, 3043, 3045, 3124, 3127, 3138, 3141, 3144, 3176, 3215, 3461, 3564, 3665
Zero-point energy: 124.3 kcal/mol
Entropy at 298.15 K (vibrations below 60 cm^-1 counted as 60): 441.3 J/(mol K)
Rotational constants (GHz): 2.027, 0.591, 0.507